**Effects of one substituent (computed, gas phase, 298.15 K, machine-learned potential, ±0.4 kcal/mol)**

Addition of methanol to the carbonyl group with CO:

substituent: molecule | product | reaction enthalpy (kcal/mol)
- 4-methylphenyl: Cc1ccc(CC(=O)CC2CCC2)cc1 | COC(O)(Cc1ccc(C)cc1)CC1CCC1 | -9.4
- difluoromethyl: O=C(CC(F)F)CC1CCC1 | COC(O)(CC(F)F)CC1CCC1 | -9.7
- methoxy: COCC(=O)CC1CCC1 | COCC(O)(CC1CCC1)OC | -9.7
- carbamoyl: NC(=O)CC(=O)CC1CCC1 | COC(O)(CC(N)=O)CC1CCC1 | -10.9
- H: CC(=O)CC1CCC1 | COC(C)(O)CC1CCC1 | -8.1
- hydroxy: O=C(CO)CC1CCC1 | COC(O)(CO)CC1CCC1 | -7.6

Bond dissociation enthalpy:

substituent: molecule | product | bond dissociation enthalpy (kcal/mol)
- methyl: CN1CCCCC1 | CN1[CH]CCCC1 + [H] | 92.1
- carbamoyl: NC(=O)N1CCCCC1 | NC(=O)N1[CH]CCCC1 + [H] | 93.5
- mercapto: SN1CCCCC1 | SN1[CH]CCCC1 + [H] | 93.7
- amino: NN1CCCCC1 | NN1[CH]CCCC1 + [H] | 92.8
- hydroxy: ON1CCCCC1 | ON1[CH]CCCC1 + [H] | 95.2
- acetoxy: CC(=O)ON1CCCCC1 | CC(=O)ON1[CH]CCCC1 + [H] | 95.3
- phenyl: c1ccc(N2CCCCC2)cc1 | [CH]1CCCCN1c1ccccc1 + [H] | 91.8
- methoxy: CON1CCCCC1 | CON1[CH]CCCC1 + [H] | 95.1
- vinyl: C=CN1CCCCC1 | C=CN1[CH]CCCC1 + [H] | 91.1
- benzyl: c1ccc(CN2CCCCC2)cc1 | [CH]1CCCCN1Cc1ccccc1 + [H] | 92.7
- cyano: N#CN1CCCCC1 | N#CN1[CH]CCCC1 + [H] | 94.7
- ethyl: CCN1CCCCC1 | CCN1[CH]CCCC1 + [H] | 92.0
- acetamido: CC(=O)NN1CCCCC1 | CC(=O)NN1[CH]CCCC1 + [H] | 93.8
- H: C1CCNCC1 | [CH]1CCCCN1 + [H] | 91.9
- methylsulfonyl: CS(=O)(=O)N1CCCCC1 | CS(=O)(=O)N1[CH]CCCC1 + [H] | 96.3
- hydroxymethyl: OCN1CCCCC1 | OCN1[CH]CCCC1 + [H] | 92.3
- isopropyl: CC(C)N1CCCCC1 | CC(C)N1[CH]CCCC1 + [H] | 91.1
- nitro: O=[N+]([O-])N1CCCCC1 | O=[N+]([O-])N1[CH]CCCC1 + [H] | 93.0
- ethynyl: C#CN1CCCCC1 | C#CN1[CH]CCCC1 + [H] | 93.4
- dimethylamino: CN(C)N1CCCCC1 | CN(C)N1[CH]CCCC1 + [H] | 92.2

Proton affinity:

substituent: molecule | product | proton affinity (kcal/mol)
- H: C=CCCCO | C=CCCC[OH2+] | 197.1
- hydroxy: C=CCC(O)CO | C=CCC(O)C[OH2+] | 195.2
- methyl: C=CCC(C)CO | C=CCC(C)C[OH2+] | 198.0
- bromo: C=CCC(Br)CO | C=CCC(Br)C[OH2+] | 193.2
- 2-thienyl: C=CCC(CO)c1cccs1 | C=CCC(C[OH2+])c1cccs1 | 196.7
- hydroxymethyl: C=CCC(CO)CO | C=CCC(CO)C[OH2+] | 208.4
- trifluoromethoxy: C=CCC(CO)OC(F)(F)F | C=CCC(C[OH2+])OC(F)(F)F | 189.3